Deprotonation enthalpies of CSCC(=O)Nc1cccc(NC(C)=O)c1 (calculated, isolated molecules, 298.15 K, ±0.6 kcal/mol):

ion formed: atom, deprotonation enthalpy (kcal/mol)
CSCC(=O)[N-]c1cccc(NC(C)=O)c1: N, 343.3
CSCC(=O)Nc1cccc([N-]C(C)=O)c1: N, 344.4
CS[CH-]C(=O)Nc1cccc(NC(C)=O)c1: C, 352.4
[CH2-]C(=O)Nc1cccc(NC(=O)CSC)c1: C, 365.3